## Torsional profiles (computed, gas phase, the rest relaxed at each angle, atoms numbered as in the SMILES, hydrogens last, ±0.1 kcal/mol)

### C/C=C/Cc1ccccc1

C2-C3-C4-C5 angle (degrees),relative energy (kcal/mol)
-165,2.0
-150,1.1
-135,0.3
-120,0.0
-105,0.3
-90,1.2
-75,2.2
-60,2.5
-45,2.0
-30,1.0
-15,0.3
0,0.1
15,0.3
30,1.0
45,2.0
60,2.5
75,2.2
90,1.2
105,0.3
120,0.0
135,0.3
150,1.1
165,2.0
180,2.4

### C=CC1=CCC[C@@H]1C(F)F

C1-C2-C3-C4 angle (degrees),relative energy (kcal/mol)
-165,0.3
-150,1.5
-135,3.2
-120,4.9
-105,5.8
-90,5.6
-75,4.9
-60,4.1
-45,3.4
-30,3.2
-15,3.3
0,3.3
15,3.0
30,2.8
45,2.9
60,3.4
75,4.3
90,5.2
105,5.8
120,5.9
135,4.9
150,2.7
165,0.8
180,0.0